# Bond dissociation enthalpy by substituent (computed, gas phase, 298.15 K, ±2 kJ/mol)

substituent: molecule; product; bond dissociation enthalpy (kJ/mol)
tert-butyl: CC(C)(C)c1ccc2nc(C(C)(C)C)[nH]c2c1; CC(C)(C)c1[c]c2[nH]c(C(C)(C)C)nc2cc1 + [H]; 468
carbamoyl: CC(C)(C)c1nc2ccc(C(N)=O)cc2[nH]1; CC(C)(C)c1nc2ccc(C(N)=O)[c]c2[nH]1 + [H]; 471
H: CC(C)(C)c1nc2ccccc2[nH]1; CC(C)(C)c1nc2ccc[c]c2[nH]1 + [H]; 473
methyl: Cc1ccc2nc(C(C)(C)C)[nH]c2c1; Cc1[c]c2[nH]c(C(C)(C)C)nc2cc1 + [H]; 474
methoxy: COc1ccc2nc(C(C)(C)C)[nH]c2c1; COc1[c]c2[nH]c(C(C)(C)C)nc2cc1 + [H]; 475
mercapto: CC(C)(C)c1nc2ccc(S)cc2[nH]1; CC(C)(C)c1nc2ccc(S)[c]c2[nH]1 + [H]; 475
acetoxy: CC(=O)Oc1ccc2nc(C(C)(C)C)[nH]c2c1; CC(=O)Oc1[c]c2[nH]c(C(C)(C)C)nc2cc1 + [H]; 476
hydroxymethyl: CC(C)(C)c1nc2ccc(CO)cc2[nH]1; CC(C)(C)c1nc2ccc(CO)[c]c2[nH]1 + [H]; 476
bromo: CC(C)(C)c1nc2ccc(Br)cc2[nH]1; CC(C)(C)c1nc2ccc(Br)[c]c2[nH]1 + [H]; 479
chloro: CC(C)(C)c1nc2ccc(Cl)cc2[nH]1; CC(C)(C)c1nc2ccc(Cl)[c]c2[nH]1 + [H]; 481
methylsulfonyl: CC(C)(C)c1nc2ccc(S(C)(=O)=O)cc2[nH]1; CC(C)(C)c1nc2ccc(S(C)(=O)=O)[c]c2[nH]1 + [H]; 482
fluoro: CC(C)(C)c1nc2ccc(F)cc2[nH]1; CC(C)(C)c1nc2ccc(F)[c]c2[nH]1 + [H]; 485

methoxycarbonyl: COC(=O)CCCCCBr; COC(=O)CCCC[CH]Br + [H]; 412
hydroxymethyl: OCCCCCCBr; OCCCCC[CH]Br + [H]; 412
vinyl: C=CCCCCCBr; C=CCCCC[CH]Br + [H]; 412
ethynyl: C#CCCCCCBr; C#CCCCC[CH]Br + [H]; 413
isopropyl: CC(C)CCCCCBr; CC(C)CCCC[CH]Br + [H]; 413
H: CCCCCBr; CCCC[CH]Br + [H]; 413
phenyl: BrCCCCCc1ccccc1; Br[CH]CCCCc1ccccc1 + [H]; 413
mercapto: SCCCCCBr; SCCCC[CH]Br + [H]; 413
bromo: BrCCCCCBr; Br[CH]CCCCBr + [H]; 414
nitro: O=[N+]([O-])CCCCCBr; O=[N+]([O-])CCCC[CH]Br + [H]; 414
benzyl: BrCCCCCCc1ccccc1; Br[CH]CCCCCc1ccccc1 + [H]; 414
acetamido: CC(=O)NCCCCCBr; CC(=O)NCCCC[CH]Br + [H]; 414

bromo: SCCCCCBr; SCCC[CH]CBr + [H]; 402
chloro: SCCCCCCl; SCCC[CH]CCl + [H]; 406
benzyl: SCCCCCCc1ccccc1; SCCC[CH]CCc1ccccc1 + [H]; 409
tert-butyl: CC(C)(C)CCCCCS; CC(C)(C)C[CH]CCCS + [H]; 412
H: CCCCCS; C[CH]CCCS + [H]; 413
methyl: CCCCCCS; CC[CH]CCCS + [H]; 413
formyl: O=CCCCCCS; O=CC[CH]CCCS + [H]; 413
acetamido: CC(=O)NCCCCCS; CC(=O)NC[CH]CCCS + [H]; 414
phenyl: SCCCCCc1ccccc1; SCCC[CH]Cc1ccccc1 + [H]; 414
amino: NCCCCCS; NC[CH]CCCS + [H]; 415
vinyl: C=CCCCCCS; C=CC[CH]CCCS + [H]; 416
ethynyl: C#CCCCCCS; C#CC[CH]CCCS + [H]; 419